# Computed reaction energies (isolated molecules, 298.15 K, ±0.02 to 0.05 eV)

reaction	type	reaction enthalpy (eV)
CC(O)=CCC#N + Br -> CC(O)(Br)CCC#N	addition of hydrogen bromide to the C=C bond	-0.752
CC(O)=CCC#N + C=CC=C -> CC1(O)CC=CCC1CC#N	Diels-Alder reaction with 1,3-butadiene	-1.702
CC(O)=CCC#N + Cl -> CC(O)(Cl)CCC#N	addition of hydrogen chloride to the C=C bond	-0.704
CC(O)=CCC#N + O -> CC(O)=CCC(N)=O	addition of water to the C≡N bond	-0.960
CC(O)=CCC#N + Cl -> CC(O)C(Cl)CC#N	addition of hydrogen chloride to the C=C bond	-0.484
CC(O)=CCC#N + [H][H] -> CC(O)CCC#N	hydrogenation of the C=C bond	-1.128
CC(O)=CCC#N + C -> C#N + CCC=C(C)O	exchange of groups with methane	0.408
CC(O)=CCC#N + ClCl -> CC(O)=CC(Cl)C#N + Cl	chlorination of a saturated carbon	-1.042
CSc1cscc1Br + ClCl -> CSc1c(Br)csc1Cl + Cl	chlorination of the aromatic ring	-1.070
CSc1cscc1Br + O[N+](=O)[O-] -> CSc1c(Br)csc1[N+](=O)[O-] + O	nitration of the aromatic ring with nitric acid	-0.955
CSc1cscc1Br + O[N+](=O)[O-] -> CSc1csc([N+](=O)[O-])c1Br + O	nitration of the aromatic ring with nitric acid	-0.953
CSc1cscc1Br + ClCl -> CSc1csc(Cl)c1Br + Cl	chlorination of the aromatic ring	-1.071
CSc1cscc1Br + Cl -> CSc1cscc1Cl + Br	exchange of bromine for chlorine	0.065
CSc1cscc1Br + OO -> CS(=O)c1cscc1Br + O	oxidation of the sulfur atom with hydrogen peroxide	-2.182
CSc1cscc1Br + ClCl -> ClCSc1cscc1Br + Cl	chlorination of a saturated carbon	-1.183
COCNS(=O)(=O)CNC(C)=O + ClCl -> COCNS(=O)(=O)CNC(=O)CCl + Cl	chlorination of a saturated carbon	-1.104
COCNS(=O)(=O)CNC(C)=O + ClCl -> COC(Cl)NS(=O)(=O)CNC(C)=O + Cl	chlorination of a saturated carbon	-1.352
COCNS(=O)(=O)CNC(C)=O + C -> CC + COCNS(=O)(=O)CNC=O	exchange of groups with methane	0.448
COCNS(=O)(=O)CNC(C)=O + O -> CC(=O)O + COCNS(=O)(=O)CN	hydrolysis of the C(=O)-N bond	0.162
CN(C)C1CC(C=O)CCC1=O + NO -> CN(C)C1CC(C=O)CCC1=NO + O	oxime formation	-0.529
CN(C)C1CC(C=O)CCC1=O + O -> CN(C)C1CC(C(O)O)CCC1=O	hydration of the carbonyl group	-0.300
CN(C)C1CC(C=O)CCC1=O + OO -> CN(C)C1CC(C(=O)O)CCC1=O + O	oxidation of the C(=O)-H group with hydrogen peroxide	-3.836
CN(C)C1CC(C=O)CCC1=O + [H][H] -> CN(C)C1CC(CO)CCC1=O	hydrogenation of the C=O bond	-0.733
CN(C)C1CC(C=O)CCC1=O + CO -> COC1(O)CCC(C=O)CC1N(C)C	addition of methanol to the carbonyl group	-0.552
CN(C)C1CC(C=O)CCC1=O + C -> C=O + CC1CCC(=O)C(N(C)C)C1	exchange of groups with methane	0.426
CN(C)C1CC(C=O)CCC1=O + O -> CN(C)C1CC(C=O)CCC1(O)O	hydration of the carbonyl group	-0.408
CN(C)C1CC(C=O)CCC1=O + ClCl -> CN(C)C1CC(C=O)CC(Cl)C1=O + Cl	chlorination of a saturated carbon	-1.209
O=C(O)c1nccs1 + CN -> CNC(=O)c1nccs1 + O	condensation of the acid with methylamine	-0.469
O=C(O)c1nccs1 + ClCl -> O=C(O)c1nc(Cl)cs1 + Cl	chlorination of the aromatic ring	-1.156
O=C(O)c1nccs1 -> c1cscn1 + O=C=O	loss of carbon dioxide	-0.236
O=C(O)c1nccs1 + O[N+](=O)[O-] -> O=C(O)c1ncc([N+](=O)[O-])s1 + O	nitration of the aromatic ring with nitric acid	-0.927
O=C(O)c1nccs1 + C -> Cc1nccs1 + O=CO	exchange of groups with methane	0.271
O=C(O)c1nccs1 + ClCl -> O=C(O)c1ncc(Cl)s1 + Cl	chlorination of the aromatic ring	-1.029
O=C(O)c1nccs1 + O[N+](=O)[O-] -> O=C(O)c1nc([N+](=O)[O-])cs1 + O	nitration of the aromatic ring with nitric acid	-1.047
O=C(O)c1nccs1 + CO -> COC(=O)c1nccs1 + O	esterification with methanol	-0.145
CN(C)CC(=O)N=Cc1ccc(Cl)cc1 + C -> CCN(C)C + O=CN=Cc1ccc(Cl)cc1	exchange of groups with methane	0.379
CN(C)CC(=O)N=Cc1ccc(Cl)cc1 + ClCl -> CN(C)C(Cl)C(=O)N=Cc1ccc(Cl)cc1 + Cl	chlorination of a saturated carbon	-1.423
CN(C)CC(=O)N=Cc1ccc(Cl)cc1 + C -> CC(=O)N=Cc1ccc(Cl)cc1 + CN(C)C	exchange of groups with methane	0.074
CN(C)CC(=O)N=Cc1ccc(Cl)cc1 + O[N+](=O)[O-] -> CN(C)CC(=O)N=Cc1ccc(Cl)c([N+](=O)[O-])c1 + O	nitration of the aromatic ring with nitric acid	-0.957
CN(C)CC(=O)N=Cc1ccc(Cl)cc1 + ClCl -> CN(C)CC(=O)N=Cc1ccc(Cl)cc1Cl + Cl	chlorination of the aromatic ring	-1.168
CN(C)CC(=O)N=Cc1ccc(Cl)cc1 + O[N+](=O)[O-] -> CN(C)CC(=O)N=Cc1ccc(Cl)cc1[N+](=O)[O-] + O	nitration of the aromatic ring with nitric acid	-1.029
CN(C)CC(=O)N=Cc1ccc(Cl)cc1 + ClCl -> CN(C)CC(=O)N=Cc1ccc(Cl)c(Cl)c1 + Cl	chlorination of the aromatic ring	-1.156
CN(C)CC(=O)N=Cc1ccc(Cl)cc1 + ClCl -> CN(CCl)CC(=O)N=Cc1ccc(Cl)cc1 + Cl	chlorination of a saturated carbon	-1.511
COC(=O)C(=O)C(=O)[SiH3] + [H][H] -> COC(=O)C(O)C(=O)[SiH3]	hydrogenation of the C=O bond	-1.199
COC(=O)C(=O)C(=O)[SiH3] + O -> COC(=O)C(O)(O)C(=O)[SiH3]	hydration of the carbonyl group	-0.699
COC(=O)C(=O)C(=O)[SiH3] + NO -> COC(=O)C(=O)C([SiH3])=NO + O	oxime formation	-0.860
COC(=O)C(=O)C(=O)[SiH3] + CN -> CN=C([SiH3])C(=O)C(=O)OC + O	imine formation with methylamine	-0.457
COC(=O)C(=O)C(=O)[SiH3] + ClCl -> O=C([SiH3])C(=O)C(=O)OCCl + Cl	chlorination of a saturated carbon	-1.098
COC(=O)C(=O)C(=O)[SiH3] + CN -> CN=C(C(=O)[SiH3])C(=O)OC + O	imine formation with methylamine	-0.472
COC(=O)C(=O)C(=O)[SiH3] + CO -> COC(=O)C(=O)C(O)([SiH3])OC	addition of methanol to the carbonyl group	-0.670
COC(=O)C(=O)C(=O)[SiH3] + C#N -> COC(=O)C(=O)C(O)([SiH3])C#N	addition of hydrogen cyanide to the carbonyl group	-0.870
CCc1ccc2cc(OC(C)=O)oc2c1 + ClCl -> CCc1ccc2cc(OC(=O)CCl)oc2c1 + Cl	chlorination of a saturated carbon	-0.962
CCc1ccc2cc(OC(C)=O)oc2c1 + ClCl -> CC(=O)Oc1cc2ccc(C(C)Cl)cc2o1 + Cl	chlorination of a saturated carbon	-1.309
CCc1ccc2cc(OC(C)=O)oc2c1 + ClCl -> CCc1ccc2c(Cl)c(OC(C)=O)oc2c1 + Cl	chlorination of the aromatic ring	-1.109
CCc1ccc2cc(OC(C)=O)oc2c1 + C -> CC + CCc1ccc2cc(OC=O)oc2c1	exchange of groups with methane	0.457
CCc1ccc2cc(OC(C)=O)oc2c1 + O -> CC(=O)O + CCc1ccc2cc(O)oc2c1	hydrolysis of the C(=O)-O bond	-0.140
CCc1ccc2cc(OC(C)=O)oc2c1 + O[N+](=O)[O-] -> CCc1cc([N+](=O)[O-])c2cc(OC(C)=O)oc2c1 + O	nitration of the aromatic ring with nitric acid	-1.325
CCc1ccc2cc(OC(C)=O)oc2c1 + ClCl -> CCc1cc2oc(OC(C)=O)cc2cc1Cl + Cl	chlorination of the aromatic ring	-1.274
CCc1ccc2cc(OC(C)=O)oc2c1 + O[N+](=O)[O-] -> CCc1ccc2c([N+](=O)[O-])c(OC(C)=O)oc2c1 + O	nitration of the aromatic ring with nitric acid	-1.189
CS(=O)(=O)CC(O)CC(=O)O + CO -> COC(=O)CC(O)CS(C)(=O)=O + O	esterification with methanol	-0.222
CS(=O)(=O)CC(O)CC(=O)O + CN -> CNC(=O)CC(O)CS(C)(=O)=O + O	condensation of the acid with methylamine	-0.321
CS(=O)(=O)CC(O)CC(=O)O + C -> CCC(O)CS(C)(=O)=O + O=CO	exchange of groups with methane	0.452
CS(=O)(=O)CC(O)CC(=O)O + ClCl -> CS(=O)(=O)C(Cl)C(O)CC(=O)O + Cl	chlorination of a saturated carbon	-1.023
CS(=O)(=O)CC(O)CC(=O)O + ClCl -> CS(=O)(=O)CC(O)C(Cl)C(=O)O + Cl	chlorination of a saturated carbon	-1.011
CS(=O)(=O)CC(O)CC(=O)O -> CS(=O)(=O)CC=CC(=O)O + O	loss of water	0.555
CS(=O)(=O)CC(O)CC(=O)O -> CC(O)CS(C)(=O)=O + O=C=O	loss of carbon dioxide	-0.257
CS(=O)(=O)CC(O)CC(=O)O -> CS(=O)(=O)C=CCC(=O)O + O	loss of water	0.728
CC(F)CCC(C)(C)C + C -> CC(C)(C)C + CCC(C)F	exchange of groups with methane	0.060
CC(F)CCC(C)(C)C + C -> CC(C)F + CCC(C)(C)C	exchange of groups with methane	0.114
CC(F)CCC(C)(C)C + ClCl -> CC(C)(C)CCC(F)CCl + Cl	chlorination of a saturated carbon	-1.165
CC(F)CCC(C)(C)C + ClCl -> CC(C)(C)CCC(C)(F)Cl + Cl	chlorination of a saturated carbon	-1.414
C=C(C)C(CO)CCC + BrBr -> CCCC(CO)C(C)(Br)CBr	addition of bromine to the C=C bond	-1.123
C=C(C)C(CO)CCC + O -> CCCC(CO)C(C)CO	addition of water to the C=C bond	-0.221
C=C(C)C(CO)CCC + C -> C=CC(CO)CCC + CC	exchange of groups with methane	0.238
C=C(C)C(CO)CCC -> C=C(C)C(C=O)CCC + [H][H]	loss of hydrogen from the alcohol	0.756
C=C(C)C(CO)CCC + ClCl -> C=C(C)C(CCC)C(O)Cl + Cl	chlorination of a saturated carbon	-1.479
C=C(C)C(CO)CCC + [H][H] -> CCCC(CO)C(C)C	hydrogenation of the C=C bond	-1.081
C=C(C)C(CO)CCC + O -> CCCC(CO)C(C)(C)O	addition of water to the C=C bond	-0.457
C=C(C)C(CO)CCC -> C=C(C)C(=C)CCC + O	loss of water	0.242
O=S(=O)(NCC1CC1)c1cccc(C(F)(F)F)c1 + [H][H] -> CCCCNS(=O)(=O)c1cccc(C(F)(F)F)c1	opening of the three-membered ring with hydrogen	-1.557
O=S(=O)(NCC1CC1)c1cccc(C(F)(F)F)c1 + [H][H] -> CC(C)CNS(=O)(=O)c1cccc(C(F)(F)F)c1	opening of the three-membered ring with hydrogen	-1.632
O=S(=O)(NCC1CC1)c1cccc(C(F)(F)F)c1 + ClCl -> O=S(=O)(NC(Cl)C1CC1)c1cccc(C(F)(F)F)c1 + Cl	chlorination of a saturated carbon	-1.366
O=S(=O)(NCC1CC1)c1cccc(C(F)(F)F)c1 + ClCl -> O=S(=O)(NCC1CC1)c1cc(Cl)cc(C(F)(F)F)c1 + Cl	chlorination of the aromatic ring	-1.205
O=S(=O)(NCC1CC1)c1cccc(C(F)(F)F)c1 + C -> Cc1cccc(S(=O)(=O)NCC2CC2)c1 + FC(F)F	exchange of groups with methane	0.161
O=S(=O)(NCC1CC1)c1cccc(C(F)(F)F)c1 + C -> CC1CC1 + CNS(=O)(=O)c1cccc(C(F)(F)F)c1	exchange of groups with methane	0.234
O=S(=O)(NCC1CC1)c1cccc(C(F)(F)F)c1 + ClCl -> O=S(=O)(NCC1CC1Cl)c1cccc(C(F)(F)F)c1 + Cl	chlorination of a saturated carbon	-1.239
O=S(=O)(NCC1CC1)c1cccc(C(F)(F)F)c1 + O[N+](=O)[O-] -> O=[N+]([O-])c1ccc(C(F)(F)F)cc1S(=O)(=O)NCC1CC1 + O	nitration of the aromatic ring with nitric acid	-1.014